## Geometry (calculated, isolated molecules, Å, at the energy minimum)

43
C14H21BrF2N2O3
Br 0.4855 2.3935 3.0763
H -0.5100 -2.4894 -1.2627
H -0.0244 0.8200 -3.3538
H 0.4115 -1.5774 -3.4292
H -1.3811 0.8222 -1.4579
C -0.0397 4.1294 -0.7617
F 0.4675 5.2903 -1.2673
H -1.3734 -3.7671 0.3372
C 0.5421 -2.8390 0.5517
H -2.3823 -1.5311 -0.0641
C -0.4734 -0.6186 -0.3483
C -1.7686 -0.7964 0.4607
C -1.5628 -1.1856 1.9270
O -0.1617 1.5732 0.5171
H -0.6749 -0.6812 2.3150
C 0.5898 3.8974 0.5862
H 1.2136 -3.6224 0.1930
C 1.4498 -1.7288 -1.5506
H 2.2210 -1.1892 -0.9977
C -0.6959 -3.5067 1.1548
H 0.8062 5.7558 0.9168
H -2.4533 -3.1089 2.3076
F -1.3726 4.3003 -0.6392
H -2.3052 0.1531 0.4167
O 1.4935 0.1059 0.9583
N -0.8283 -0.0079 -1.6299
H 1.0992 -2.2840 1.3080
C 1.0694 -0.9617 -2.8125
H 1.0316 1.0038 -1.9472
H 1.9564 -0.7262 -3.4018
C 0.5607 2.5518 1.1756
H 2.4664 3.2746 1.2045
H -0.9672 -2.8147 3.1744
H 1.8695 -2.7004 -1.8173
C 0.4367 0.3264 0.4466
H 0.1655 3.3237 -1.4610
N 1.7629 3.0048 0.5261
H -2.3936 -0.7903 2.5124
C 0.3333 0.3177 -2.4552
H -0.4082 -4.4539 1.6136
C -1.4511 -2.6877 2.2040
O 0.5673 4.9767 1.4300
C 0.2282 -1.9520 -0.6563
SMILES: O=C(O[C@@]1(Br)N[C@@]1(O)C(F)F)[C@]12CCCCC[C@@H]1CCCN2

43
C14H21BrF2N2O3
H -1.8711 1.9818 0.6960
H 1.0848 4.0540 -1.0083
C 0.3158 0.2183 3.2859
C 1.0552 2.4713 0.4453
C -0.4220 0.4523 0.9445
H 2.0401 -0.7315 1.3925
O -1.1059 -1.8221 1.4782
H 3.0104 0.7186 1.2049
H -1.5861 0.4916 2.5998
C 2.0205 0.3598 1.4916
O 0.0866 -4.5471 -2.4985
H 2.4387 0.2733 3.6105
C -0.1428 -2.8289 -0.7102
O 0.0057 -1.4830 -0.4515
H -1.6306 -4.2482 -0.5298
C -0.8144 -2.5236 -3.2499
F -1.7038 -3.1955 -4.0161
H 1.1882 0.5419 -0.4627
C -0.5542 -1.0604 0.7382
C 0.9784 0.9405 0.5303
H 0.7100 -4.8684 -1.8351
Br 1.1301 -3.8747 0.3151
H 0.3689 2.9222 1.1654
H -0.7082 3.2121 -2.4734
H 0.0266 0.5435 4.2846
C -0.4775 -3.3774 -2.0488
C -0.6565 2.8884 -1.4317
H 2.0599 2.7799 0.7441
F -1.3879 -1.3627 -2.8830
C -1.5730 1.0947 0.1334
H -2.2221 1.4973 -1.8565
C 1.7054 0.7189 2.9376
H 0.0701 -2.3149 -3.8494
H -0.6514 0.7509 -1.8021
N -0.6508 0.7835 2.3445
N -1.4440 -3.3488 -0.9553
C -1.2771 1.4976 -1.3117
H 1.7451 1.8016 3.0723
H 0.3120 -0.8787 3.2799
C 0.7889 3.0038 -0.9608
H -2.4259 0.4115 0.1610
H -1.2746 3.5877 -0.8604
H 1.4388 2.4688 -1.6604
SMILES: O=C(O[C@@]1(Br)N[C@@]1(O)C(F)F)[C@]12CCCCC[C@H]1CCCN2

43
C17H19N3O3S
C 3.4887 -2.3023 0.4684
H 3.0148 -3.0511 1.0860
H -4.1467 -0.9039 0.1010
C -1.1934 4.0889 -1.9507
C -0.8042 -0.0194 -0.0191
C 4.6504 -0.3504 -1.1409
C -1.1064 1.2997 -0.7525
O -2.2249 1.5746 -1.1442
C 3.2877 -0.3044 -0.8746
C 4.8500 -2.3432 0.2021
H -0.8792 -1.7314 -1.2784
O 0.6997 -2.1754 0.8563
H -2.4547 1.1187 2.8057
H -1.7229 -2.5369 0.9867
H -0.3995 1.0570 1.7608
H -4.3265 -0.3495 2.5056
H -2.2112 3.7524 -2.0107
C 1.2524 -1.2894 0.2555
C 5.4315 -1.3669 -0.6017
H 6.4914 -1.4000 -0.8101
C -2.4948 0.5539 1.8730
H -2.9556 1.2096 1.1321
H 2.6808 0.4778 -1.3050
C -1.5922 -1.1630 -0.6812
O 0.6331 -0.1879 -0.2104
C 2.7049 -1.2803 -0.0662
H 5.0995 0.4050 -1.7692
N -0.0559 2.1596 -0.8526
C -3.3689 -0.6744 2.0937
H -0.7119 -0.6511 2.0200
C -2.3726 -2.1172 0.2186
C -0.1157 3.4187 -1.4298
C -1.0531 0.2290 1.4765
H -4.3069 -2.3214 1.1183
N 1.0647 4.1002 -1.4958
C -3.6267 -1.5115 0.8478
H 5.4569 -3.1340 0.6187
H -2.9014 -1.3075 2.8541
S -0.6179 5.5765 -2.4998
H -2.6763 -2.9518 -0.4163
H -2.2962 -0.7069 -1.3768
H 0.8524 1.8448 -0.5558
N 0.9568 5.2646 -2.0390
SMILES: O=C(OC1(C(=O)Nc2csnn2)CCCCCC1)c1ccccc1

20
C6H6N4O4
N 0.1036 -1.7117 -2.3808
O -0.5443 2.8591 1.6375
H -0.7586 0.6096 2.9724
H 0.5796 3.2881 -0.3112
H -0.8003 -1.0340 2.1526
C 0.7814 -0.5057 -0.3434
C -2.2285 0.4381 1.3137
C -0.3507 2.0748 0.7476
C -0.8466 0.6729 0.7819
O -0.4948 -0.1442 -0.3171
C 2.2323 -1.8113 -1.8598
O 0.3013 2.3664 -0.3863
H -2.7704 1.3161 1.6267
C -1.0364 0.0179 2.1150
H -2.7904 -0.3280 0.8031
N 2.0702 -2.5045 -2.9495
N 0.7282 -2.4198 -3.2417
H 3.1457 -1.6406 -1.3215
N 1.0371 -1.3049 -1.4793
O 1.6417 -0.2381 0.4401
SMILES: O=C(OC1(C(=O)O)CC1)n1cnnn1